# Computed conformers (isolated molecules, atoms numbered as in the SMILES, hydrogens last, from a machine-learned potential, ±0.1 kcal/mol)

## CC#CC(=O)/C=C\[C@H](O)c1ccco1

| conformer | shape | ΔE (kcal/mol) |
| --- | --- | --- |
| 1 | C3-C4-C6-C7 -165°; C6-C7-C8-O9 -68°; C7-C8-O9-H21 72°; C7-C8-C10-C11 124°; hydrogen bond O9-H···O5 1.94 Å | 0.00 |
| 2 | C3-C4-C6-C7 172°; C6-C7-C8-O9 46°; C7-C8-O9-H21 -58°; C7-C8-C10-C11 123°; hydrogen bond O9-H···O5 1.77 Å | 1.07 |
| 3 | C3-C4-C6-C7 171°; C6-C7-C8-O9 47°; C7-C8-O9-H21 -57°; C7-C8-C10-C11 123°; hydrogen bond O9-H···O5 1.77 Å | 1.08 |
| 4 | C3-C4-C6-C7 172°; C6-C7-C8-O9 46°; C7-C8-O9-H21 -58°; C7-C8-C10-C11 122°; hydrogen bond O9-H···O5 1.77 Å | 1.08 |
| 5 | C3-C4-C6-C7 167°; C6-C7-C8-O9 -145°; C7-C8-O9-H21 -84°; C7-C8-C10-C11 -106° | 1.23 |

## CC#C[C@H](O)/C=C/C(=O)[C@@H]1CO1

| conformer | shape | ΔE (kcal/mol) |
| --- | --- | --- |
| 1 | C3-C4-O5-H17 -55°; C3-C4-C6-C7 -2°; C6-C7-C8-O9 5°; C7-C8-C10-C11 45° | 0.00 |
| 2 | C3-C4-O5-H17 42°; C3-C4-C6-C7 120°; C6-C7-C8-O9 -3°; C7-C8-C10-C11 -139° | 2.08 |
| 3 | C3-C4-O5-H17 -52°; C3-C4-C6-C7 -3°; C6-C7-C8-O9 171°; C7-C8-C10-C11 147° | 2.62 |
| 4 | C3-C4-O5-H17 -41°; C3-C4-C6-C7 125°; C6-C7-C8-O9 169°; C7-C8-C10-C11 149° | 2.76 |
| 5 | C3-C4-O5-H17 48°; C3-C4-C6-C7 -11°; C6-C7-C8-O9 176°; C7-C8-C10-C11 -148° | 2.86 |

## CC#C[C@H](O)/C=C\C(=O)CC

| conformer | shape | ΔE (kcal/mol) |
| --- | --- | --- |
| 1 | C3-C4-O5-H16 166°; C3-C4-C6-C7 -166°; C6-C7-C8-O9 -18°; C7-C8-C10-C11 -179°; hydrogen bond O5-H···O9 1.99 Å | 0.00 |
| 2 | C3-C4-O5-H16 -61°; C3-C4-C6-C7 75°; C6-C7-C8-O9 12°; C7-C8-C10-C11 179°; hydrogen bond O5-H···O9 1.81 Å | 0.44 |
| 3 | C3-C4-O5-H16 -62°; C3-C4-C6-C7 79°; C6-C7-C8-O9 7°; C7-C8-C10-C11 -180°; hydrogen bond O5-H···O9 1.80 Å | 0.46 |
| 4 | C3-C4-O5-H16 47°; C3-C4-C6-C7 -92°; C6-C7-C8-O9 13°; C7-C8-C10-C11 179° | 1.55 |
| 5 | C3-C4-O5-H16 47°; C3-C4-C6-C7 -91°; C6-C7-C8-O9 12°; C7-C8-C10-C11 180° | 1.56 |

## CC#C[C@H](O)/C=C/C(=O)CC(C)=O

| conformer | shape | ΔE (kcal/mol) |
| --- | --- | --- |
| 1 | C3-C4-O5-H18 -43°; C3-C4-C6-C7 127°; C6-C7-C8-O9 -172°; C7-C8-C10-C11 -83°; C8-C10-C11-C12 -78° | 0.00 |
| 2 | C3-C4-O5-H18 42°; C3-C4-C6-C7 123°; C6-C7-C8-O9 -172°; C7-C8-C10-C11 -83°; C8-C10-C11-C12 -77° | 0.09 |
| 3 | C3-C4-O5-H18 -59°; C3-C4-C6-C7 -2°; C6-C7-C8-O9 -171°; C7-C8-C10-C11 -85°; C8-C10-C11-C12 -79° | 0.33 |
| 4 | C3-C4-O5-H18 -36°; C3-C4-C6-C7 -115°; C6-C7-C8-O9 -170°; C7-C8-C10-C11 -82°; C8-C10-C11-C12 -75° | 0.63 |
| 5 | C3-C4-O5-H18 -52°; C3-C4-C6-C7 -4°; C6-C7-C8-O9 178°; C7-C8-C10-C11 -174°; C8-C10-C11-C12 -77° | 1.34 |

## CC#C[C@H](O)/C=C\C(=O)CC(C)=O

| conformer | shape | ΔE (kcal/mol) |
| --- | --- | --- |
| 1 | C3-C4-O5-H18 166°; C3-C4-C6-C7 -163°; C6-C7-C8-O9 -22°; C7-C8-C10-C11 79°; C8-C10-C11-C12 86°; hydrogen bond O5-H···O9 2.03 Å | 0.00 |
| 2 | C3-C4-O5-H18 -61°; C3-C4-C6-C7 66°; C6-C7-C8-O9 24°; C7-C8-C10-C11 -79°; C8-C10-C11-C12 -87°; hydrogen bond O5-H···O9 1.86 Å | 0.37 |
| 3 | C3-C4-O5-H18 165°; C3-C4-C6-C7 -166°; C6-C7-C8-O9 -16°; C7-C8-C10-C11 -66°; C8-C10-C11-C12 -82°; hydrogen bond O5-H···O9 2.02 Å | 0.43 |
| 4 | C3-C4-O5-H18 165°; C3-C4-C6-C7 -166°; C6-C7-C8-O9 -15°; C7-C8-C10-C11 -72°; C8-C10-C11-C12 -86°; hydrogen bond O5-H···O9 2.01 Å | 0.44 |

## CC#C[C@H](O)/C=C/C(=O)CO

| conformer | shape | ΔE (kcal/mol) |
| --- | --- | --- |
| 1 | C3-C4-O5-H16 42°; C3-C4-C6-C7 120°; C6-C7-C8-O9 -3°; C7-C8-C10-O11 180°; C8-C10-O11-H21 0°; hydrogen bond O11-H···O9 2.02 Å | 0.00 |
| 2 | C3-C4-O5-H16 42°; C3-C4-C6-C7 121°; C6-C7-C8-O9 -3°; C7-C8-C10-O11 -180°; C8-C10-O11-H21 0°; hydrogen bond O11-H···O9 2.02 Å | 0.00 |
| 3 | C3-C4-O5-H16 -52°; C3-C4-C6-C7 -2°; C6-C7-C8-O9 -179°; C7-C8-C10-O11 -180°; C8-C10-O11-H21 0°; hydrogen bond O11-H···O9 1.99 Å | 0.32 |
| 4 | C3-C4-O5-H16 39°; C3-C4-C6-C7 -115°; C6-C7-C8-O9 -179°; C7-C8-C10-O11 -180°; C8-C10-O11-H21 0°; hydrogen bond O11-H···O9 1.99 Å | 0.87 |
| 5 | C3-C4-O5-H16 48°; C3-C4-C6-C7 -10°; C6-C7-C8-O9 4°; C7-C8-C10-O11 180°; C8-C10-O11-H21 0°; hydrogen bond O11-H···O9 2.02 Å | 0.91 |